Calculated bond lengths and angles of FC(F)(F)[C@H]1CSCC[C@@H]1Oc1ccco1 (gas phase, atoms numbered as in the SMILES, hydrogens last)

bond	length (Å)
F1-C2	1.337
C2-F3	1.346
C2-F4	1.334
C2-C5	1.514
C5-C6	1.527
C6-S7	1.804
S7-C8	1.805
C8-C9	1.521
C9-C10	1.519
C10-O11	1.434
O11-C12	1.338
C12:C13	1.359
C13:C14	1.439
C14:C15	1.350
C15:O16	1.373
C10-C5	1.537
O16:C12	1.344

angle	value (degrees)
F1-C2-F3	106.9
F1-C2-F4	107.3
F1-C2-C5	111.2
F3-C2-F4	106.6
F3-C2-C5	110.0
F4-C2-C5	114.5
C2-C5-C6	114.2
C2-C5-C10	111.8
C6-C5-C10	113.2
C5-C6-S7	115.1
C6-S7-C8	96.5
S7-C8-C9	111.7
C8-C9-C10	113.4
C9-C10-O11	106.0